Calculated reaction enthalpies from bond strengths (gas phase, 298.15 K, bond dissociation enthalpies in kJ/mol, ±2 kJ/mol):

OC1CCN(F)CC1 + S -> FN1CCC(S)CC1 + O
Broken: C-O in OC1CCN(F)CC1 400.2, S-H in S 380.5
Formed: C-S in FN1CCC(S)CC1 312.0, O-H in O 496.4
ΔH = 780.7 - 808.4 = -27.7 kJ/mol

OCN1CCCCC1 + Br -> BrN1CCCCC1 + CO
Broken: N-C in OCN1CCCCC1 344.6, Br-H in Br 364.7
Formed: N-Br in BrN1CCCCC1 205.2, C-H in CO 401.6
ΔH = 709.3 - 606.8 = 102.5 kJ/mol